Electron affinities of radicals, computed (gas phase, 298.15 K, from a machine-learned potential, ±1.9 kJ/mol)

| radical | anion | electron affinity (kJ/mol) |
| --- | --- | --- |
| N#Cc1conc1[NH] | N#Cc1conc1[NH-] | 262 |